# Reaction enthalpies from bond strengths, computed (gas phase, 298.15 K, bond dissociation enthalpies in kJ/mol, machine-learned potential, ±1.9 kJ/mol)

Oc1nc(Cl)c[nH]1 + hydrogen chloride, Cl -> chlorine, ClCl + Oc1ncc[nH]1
Broken: Cl-C in Oc1nc(Cl)c[nH]1 420, Cl-H in hydrogen chloride, Cl 431
Formed: Cl-Cl in chlorine, ClCl 242, C-H in Oc1ncc[nH]1 494
ΔH = 851 - 736 = 115 kJ/mol